Computed enthalpies of isomers (gas phase, 298.15 K, from a machine-learned potential, ±0.02 eV)

C3H3F3O4:

isomer	ΔH relative to the lowest isomer listed (eV)
FC(F)(F)O[C@H]1COOO1	5.718
O=C(COC(F)(F)F)OO	2.990
O=C(O)OCOC(F)(F)F	0.000
FC(F)(F)O[C@H]1OCOO1	3.553

C13H20N2:

isomer	ΔH relative to the lowest isomer listed (eV)
C#C[C@]12CC[C@H]1CCN2C[C@H]1CCNC1	0.000
C#C[C@]12CC[C@@H]1CCN2C[C@H]1CCNC1	1.020
C#C[C@]12CC[C@@H]1CCN2C[C@@H]1CCNC1	1.043
C#C[C@]12CC[C@H]1CCN2C[C@@H]1CCNC1	0.011

C3H7N3O3S:

isomer	ΔH relative to the lowest isomer listed (eV)
O=C(NCS)NC[N+](=O)[O-]	2.878
C[S@](=O)NC(=O)NC(N)=O	0.000